**Computed heats of reaction (isolated molecules, 298.15 K, ±0.02 to 0.05 eV)**

{"reaction": "CN(C)C1CCN(Cl)C(=O)C1 + ClCl (chlorine) → CN(CCl)C1CCN(Cl)C(=O)C1 + Cl (hydrogen chloride)", "type": "chlorination of a saturated carbon", "heat_of_reaction_ev": -1.511}
{"reaction": "CN(C)C1CCN(Cl)C(=O)C1 + ClCl (chlorine) → CN(C)C1CC(=O)N(Cl)CC1Cl + Cl (hydrogen chloride)", "type": "chlorination of a saturated carbon", "heat_of_reaction_ev": -1.270}
{"reaction": "CCC(=O)N(C)CO → CCC(=O)N(C)C=O + [H][H] (hydrogen)", "type": "loss of hydrogen from the alcohol", "heat_of_reaction_ev": 0.345}
{"reaction": "CCC(=O)N(C)CO + O (water) → CCC(=O)O (propionic acid) + CNCO", "type": "hydrolysis of the C(=O)-N bond", "heat_of_reaction_ev": 0.246}
{"reaction": "CCC(=O)N(C)CO + ClCl (chlorine) → CC(Cl)C(=O)N(C)CO + Cl (hydrogen chloride)", "type": "chlorination of a saturated carbon", "heat_of_reaction_ev": -1.203}
{"reaction": "CCC(=O)N(C)CO + ClCl (chlorine) → CN(CO)C(=O)CCCl + Cl (hydrogen chloride)", "type": "chlorination of a saturated carbon", "heat_of_reaction_ev": -1.223}
{"reaction": "CC(CC(N)=O)(C[N+](=O)[O-])c1c(O)ccn1CO + C (methane) → CC(CC(N)=O)c1c(O)ccn1CO + CC[N+](=O)[O-]", "type": "exchange of groups with methane", "heat_of_reaction_ev": -0.135}
{"reaction": "CC(CC(N)=O)(C[N+](=O)[O-])c1c(O)ccn1CO + 3 [H][H] (hydrogen) → CC(CN)(CC(N)=O)c1c(O)ccn1CO + 2 O (water)", "type": "reduction of the nitro group with hydrogen", "heat_of_reaction_ev": -4.587}
{"reaction": "CC(CC(N)=O)(C[N+](=O)[O-])c1c(O)ccn1CO + O[N+](=O)[O-] (nitric acid) → CC(CC(N)=O)(C[N+](=O)[O-])c1c(O)c([N+](=O)[O-])cn1CO + O (water)", "type": "nitration of the aromatic ring with nitric acid", "heat_of_reaction_ev": -1.583}
{"reaction": "CC(CC(N)=O)(C[N+](=O)[O-])c1c(O)ccn1CO → CC(CC(N)=O)(C[N+](=O)[O-])c1c(O)ccn1C=O + [H][H] (hydrogen)", "type": "loss of hydrogen from the alcohol", "heat_of_reaction_ev": 0.483}
{"reaction": "FC(F)(F)OC=C=Cc1ccco1 + [H][H] (hydrogen) → FC(F)(F)OCC=Cc1ccco1", "type": "hydrogenation of the C=C bond", "heat_of_reaction_ev": -1.966}
{"reaction": "FC(F)(F)OC=C=Cc1ccco1 + BrBr (bromine) → FC(F)(F)OC(Br)C(Br)=Cc1ccco1", "type": "addition of bromine to the C=C bond", "heat_of_reaction_ev": -1.659}
{"reaction": "FC(F)(F)OC=C=Cc1ccco1 + O (water) → OC(C=Cc1ccco1)OC(F)(F)F", "type": "addition of water to the C=C bond", "heat_of_reaction_ev": -1.384}
{"reaction": "FC(F)(F)OC=C=Cc1ccco1 + Cl (hydrogen chloride) → FC(F)(F)OC(Cl)C=Cc1ccco1", "type": "addition of hydrogen chloride to the C=C bond", "heat_of_reaction_ev": -1.273}